**Geometry (computed, isolated molecules, Å, at the energy minimum)**

15
C6H5FO3
H -2.6549 0.1570 2.5906
C -2.3837 0.4854 1.5944
H 2.8563 -0.1279 -2.8475
C 1.5471 -0.8202 -0.0085
H -3.1145 0.1336 0.8695
O 2.5418 -0.8982 -0.9355
H -2.3658 1.5718 1.5464
C 2.1743 -0.1697 -2.0213
C 0.5410 -0.0446 -0.4947
C 0.9576 0.3696 -1.7935
F 0.2507 1.1471 -2.6038
C -1.0327 -0.0567 1.2496
O -0.6685 0.3541 0.0047
H 1.6955 -1.3486 0.9091
O -0.3441 -0.7527 1.9406
SMILES: CC(=O)Oc1cocc1F

34
C13H15N3O3
H -3.6242 -2.0136 1.0226
H 0.1477 4.1885 0.4089
H 0.4724 3.8813 -1.2961
H -1.3051 2.5488 -1.7538
H -3.6578 -2.3428 -0.5603
C -0.5107 1.5325 -0.0228
O 3.1852 -2.3901 1.3431
C 2.5745 -0.3511 0.2254
H 1.2687 2.0259 1.0035
H -4.6807 -0.2758 -1.0735
O 1.8169 0.0794 -0.8011
C 0.8156 3.6773 -0.2816
H 1.4285 1.6372 -2.0050
N -2.6573 1.1851 -1.0288
C -4.2159 -0.4441 -0.1053
N -4.1634 -1.8702 0.1777
C 1.6734 -2.7231 -0.2722
H 2.7939 1.9012 -0.8897
C 1.7863 1.5006 -0.9860
C 0.8486 2.1798 0.0080
C 1.9661 -3.9744 0.3425
H 1.8111 4.1062 -0.1755
H 0.9907 -2.5181 -1.0766
C 2.8848 -3.7072 1.3080
H -4.8535 0.0298 0.6440
C -0.8661 0.5589 0.9063
C -2.8826 0.2644 -0.0891
H -0.1788 0.2851 1.7004
H 1.5522 -4.9373 0.1048
N -2.0343 -0.0765 0.8866
O 3.2503 0.3602 0.9240
C -1.4759 1.8055 -0.9839
H 3.3984 -4.3227 2.0229
C 2.4411 -1.8008 0.3725
SMILES: C[C@H](COC(=O)c1ccco1)c1cnc(CN)nc1

18
C6H9NO2
H 2.5919 2.0683 0.4675
H -2.8638 -0.4165 1.0473
C -1.0590 -0.4830 -0.1375
O 3.7457 -0.6444 0.1404
C -1.6608 0.2312 -1.3465
H -1.1311 -0.0275 -2.2619
H -1.3960 -0.6477 2.0037
H -1.7696 0.9402 1.3275
H -1.6080 1.3111 -1.2133
N 1.4003 -0.9630 -0.0527
C -1.8167 -0.1323 1.1419
H -2.7070 -0.0477 -1.4629
H 3.6642 -1.5909 -0.0037
C 2.4955 -0.1474 0.1355
C 0.3863 -0.1543 0.0017
C 2.1001 1.1324 0.2987
O 0.7231 1.1318 0.2115
H -1.0951 -1.5602 -0.2973
SMILES: CC(C)c1nc(O)co1

18
C6H8N2OS
C 0.1830 -0.4029 2.3615
H -1.8656 1.1538 -1.2296
H -0.0193 1.2614 -2.7805
H 0.7545 -0.9986 3.0528
H -1.1720 -0.4364 -1.5375
N 1.3631 -1.4175 -0.9305
N 0.2006 1.0999 -1.8060
C -0.9672 0.5439 -1.1061
O 1.5150 -2.4883 1.0593
H -2.0716 1.9493 1.0872
H 1.2114 -0.5243 -1.3888
C -1.3360 1.1864 1.2846
C -0.6926 0.4064 0.3627
S -0.8792 0.8163 2.8896
C 1.0857 -1.5638 0.3886
C 0.2016 -0.5233 0.9979
H 0.4462 1.9948 -1.4024
H 2.0424 -2.0570 -1.3030
SMILES: NCc1cscc1C(N)=O

26
C11H12N2O
C 2.7752 -2.1473 3.0348
H 2.0390 2.7200 -1.5726
C 0.6401 -1.8561 1.7128
H -1.0702 -0.8607 -0.1813
O -0.4960 -2.2057 1.4675
H -3.2337 0.7281 -0.2247
C 1.4216 -2.6267 2.7850
H 1.4527 -3.6685 2.4716
H 0.8386 -2.5799 3.7026
H -4.2117 1.1832 -1.6221
C -3.2254 1.2714 -1.1688
H -0.1814 2.5260 -2.6505
H 2.2457 -0.6623 1.4470
H 2.7006 1.1337 0.1959
C 0.1071 1.8302 -1.8740
H -2.3610 -0.3260 -2.3229
C -0.3983 -0.0757 -0.4884
H -2.1607 1.2602 -3.0441
C -2.1452 0.7195 -2.0973
C 1.3554 1.9405 -1.2687
C -0.7740 0.8253 -1.4876
C 0.8506 0.0386 0.1140
N 3.8351 -1.7057 3.1718
N 1.3075 -0.8354 1.1233
H -3.0417 2.3221 -0.9472
C 1.7299 1.0510 -0.2762
SMILES: CCc1cccc(NC(=O)CC#N)c1

20
C5H6ClF3N4O
H -0.6394 -0.2553 1.4932
Cl -2.8733 1.0275 0.1777
H -0.1680 1.4081 -1.7394
H -0.1685 -0.1504 -2.5687
N 0.4803 -2.3362 -1.4482
N -0.1466 -0.2652 -0.4982
H -0.9617 2.3636 -0.0511
H 1.3267 0.4573 -1.8403
H -1.3678 2.0713 1.6414
C 1.0591 0.9682 1.2548
C 0.2428 0.4042 -1.7299
C -0.2863 0.4520 0.7449
F 1.5492 1.9397 0.4726
F 1.9634 -0.0073 1.2939
N 0.0292 -3.5660 0.3635
F 0.9382 1.4693 2.4870
C -1.2721 1.6091 0.6642
O 0.4566 -3.6117 -0.9355
N -0.2162 -2.3714 0.6698
C 0.0544 -1.6070 -0.4517
SMILES: CN(c1nnon1)[C@H](CCl)C(F)(F)F